Computed geometry (gas phase, Å, at the energy minimum)

21
C8H12S
H -0.0786 -2.7508 -0.1863
H 1.6598 1.9541 0.1453
H 1.5494 -1.0639 -1.2503
H 1.9642 -1.5110 1.2204
S -1.3229 0.2723 1.8274
H -3.1052 -1.3479 2.0049
H 2.7528 3.1298 -1.6768
H 1.7295 2.2056 -2.9070
C 1.9870 2.3933 -1.8725
C -0.2811 -1.1395 1.4276
C 1.3763 1.7457 -0.8813
C 0.3171 0.7060 -1.0655
H -2.9242 -0.7323 0.3439
C -0.0390 -1.7048 0.0656
C -2.9084 -0.4656 1.3991
H -0.5821 0.9960 -0.5276
H -0.3641 -1.9037 2.1957
C 0.8009 -0.6497 -0.5774
H 0.0664 0.6172 -2.1246
H -3.6767 0.2780 1.5952
C 1.0788 -1.0289 0.8441

Structure: C=CC[C@@H]1[C@@H]2[C@H](SC)[C@H]12